Computed reaction enthalpies from bond strengths (isolated molecules, 298.15 K, bond dissociation enthalpies in kJ/mol, machine-learned potential, ±2 kJ/mol):

C#CC1CC(C(=O)O)C(=O)O1 + Cl → C#CC1(Cl)CC(C(=O)O)C(=O)O1 + [H][H]; broken C-H in C#CC1CC(C(=O)O)C(=O)O1 366, Cl-H in Cl 431; formed C-Cl in C#CC1(Cl)CC(C(=O)O)C(=O)O1 291, H-H in [H][H] 435; ΔH 797 - 726 = 71 kJ/mol